## Deprotonation enthalpies, calculated (isolated molecules, 298.15 K, machine-learned potential, ±2 kJ/mol)

### CCc1c(CCc2cnns2)c[nH]c1C(CC)c1ncsn1

ion formed: atom | deprotonation enthalpy (kJ/mol)
- CCc1c(CCc2cnns2)c[n-]c1C(CC)c1ncsn1: N | 1455

### CSC(N)C(=O)OCN

- CS[C-](N)C(=O)OCN: C | 1515

### O=P(O)(O)OC(CO)c1ccc(F)cc1

- O=P([O-])(O)OC(CO)c1ccc(F)cc1: O | 1332

### Nc1cocc1C=O

- [NH-]c1cocc1C=O: N | 1511

### O=C(CS)Nc1ccccc1

- O=C(C[S-])Nc1ccccc1: S | 1399
- O=C(CS)[N-]c1ccccc1: N | 1431
- O=C([CH-]S)Nc1ccccc1: C | 1482

### C#Cc1cc(C(=O)OC)on1

- [C-]#Cc1cc(C(=O)OC)on1: C | 1511

### N#CCC(O)COP(=O)(O)O

- N#CCC(O)COP(=O)([O-])O: O | 1326
- N#C[CH-]C(O)COP(=O)(O)O: C | 1467

### CC(C)c1cc2ccc(CN)cc2o1

- CC(C)c1cc2ccc(C[NH-])cc2o1: N | 1634

### C1CC2NCOCC2N1

- C1CC2[N-]COCC2N1: N | 1591
- C1CC2NCOCC2[N-]1: N | 1601

### O=CCC(CC(=O)O)CC(=O)O

- O=CCC(CC(=O)[O-])CC(=O)O: O | 1396
- O=C[CH-]C(CC(=O)O)CC(=O)O: C | 1406
- O=CCC([CH-]C(=O)O)CC(=O)O: C | 1483